Computed conformers (gas phase, atoms numbered as in the SMILES, hydrogens last, machine-learned potential, ±0.4 kJ/mol)

C=CCNC(=O)COC(C)=O:

conformer: shape | relative energy (kJ/mol)
- 1: C1-C2-C3-N4 119°; C2-C3-N4-C5 124°; C3-N4-C5-O6 1°; N4-C5-C7-O8 3°; C5-C7-O8-C9 -177° | 0.0
- 2: C1-C2-C3-N4 -5°; C2-C3-N4-C5 107°; C3-N4-C5-O6 4°; N4-C5-C7-O8 5°; C5-C7-O8-C9 -176° | 0.4
- 3: C1-C2-C3-N4 120°; C2-C3-N4-C5 89°; C3-N4-C5-O6 6°; N4-C5-C7-O8 73°; C5-C7-O8-C9 -88°; hydrogen bond N4-H···O11 2.05 Å | 1.3
- 4: C1-C2-C3-N4 -120°; C2-C3-N4-C5 -91°; C3-N4-C5-O6 -7°; N4-C5-C7-O8 -75°; C5-C7-O8-C9 88°; hydrogen bond N4-H···O11 2.07 Å | 1.3
- 5: C1-C2-C3-N4 -4°; C2-C3-N4-C5 140°; C3-N4-C5-O6 3°; N4-C5-C7-O8 74°; C5-C7-O8-C9 -87°; hydrogen bond N4-H···O11 2.08 Å | 1.9

FC(F)(F)CNCC1CC1:

- 1: F1-C2-C5-N6 -173°; C2-C5-N6-C7 -71°; C5-N6-C7-C8 -176°; N6-C7-C8-C9 -156° | 0.0
- 2: F1-C2-C5-N6 53°; C2-C5-N6-C7 72°; C5-N6-C7-C8 66°; N6-C7-C8-C9 -94° | 1.7
- 3: F1-C2-C5-N6 -56°; C2-C5-N6-C7 -177°; C5-N6-C7-C8 -175°; N6-C7-C8-C9 153° | 1.9
- 4: F1-C2-C5-N6 -176°; C2-C5-N6-C7 -178°; C5-N6-C7-C8 70°; N6-C7-C8-C9 -94° | 4.0
- 5: F1-C2-C5-N6 -70°; C2-C5-N6-C7 66°; C5-N6-C7-C8 174°; N6-C7-C8-C9 -80° | 5.2